Vibrations of N#C[C@@]1(/N=C\c2ccccc2)CCC[C@@H](CNc2cocn2)S1, C17H18N4OS (calculated, gas phase, harmonic):

Frequencies (harmonic, cm-1): 28, 37, 42, 58, 74, 79, 89, 114, 122, 128, 166, 190, 215, 248, 264, 284, 290, 335, 350, 367, 395, 407, 429, 458, 475, 492, 511, 536, 559, 565, 591, 615, 621, 625, 653, 663, 697, 716, 718, 731, 762, 810, 860, 867, 872, 883, 894, 920, 927, 936, 955, 968, 998, 1006, 1014, 1016, 1029, 1048, 1052, 1071, 1079, 1103, 1105, 1120, 1139, 1148, 1169, 1175, 1193, 1202, 1221, 1227, 1246, 1269, 1289, 1298, 1318, 1322, 1336, 1358, 1359, 1379, 1387, 1397, 1399, 1403, 1474, 1479, 1483, 1494, 1497, 1512, 1528, 1569, 1625, 1647, 1663, 1690, 2282, 3014, 3032, 3038, 3044, 3052, 3065, 3086, 3091, 3092, 3108, 3169, 3186, 3199, 3209, 3214, 3280, 3308, 3571
Zero-point energy: 206.1 kcal/mol
Entropy at 298.15 K (vibrations below 60 cm^-1 counted as 60): 616.5 J/(mol K)
Rotational constants (GHz): 0.346, 0.226, 0.163